Computed positions (Å), molecules relaxed and distorted. Atoms in the order of the SMILES, hydrogens last

C#CC/C(=C\C=C)C(=O)OC(F)(F)F:

Relaxed:
| atom | x (Å) | y (Å) | z (Å) |
| --- | --- | --- | --- |
| C1 | 0.424 | -2.758 | -2.207 |
| C2 | 0.720 | -1.627 | -1.918 |
| C3 | 1.073 | -0.259 | -1.538 |
| C4 | 0.260 | 0.237 | -0.365 |
| C5 | 0.474 | -0.147 | 0.909 |
| C6 | 1.492 | -1.090 | 1.324 |
| C7 | 1.670 | -1.414 | 2.611 |
| C8 | -0.819 | 1.179 | -0.708 |
| O9 | -1.065 | 1.588 | -1.804 |
| O10 | -1.544 | 1.560 | 0.412 |
| C11 | -2.568 | 2.448 | 0.240 |
| F12 | -3.093 | 2.650 | 1.439 |
| F13 | -3.512 | 1.976 | -0.556 |
| F14 | -2.149 | 3.609 | -0.235 |
| H15 | 0.157 | -3.752 | -2.472 |
| H16 | 2.135 | -0.215 | -1.296 |
| H17 | 0.905 | 0.403 | -2.386 |
| H18 | -0.155 | 0.261 | 1.688 |
| H19 | 2.109 | -1.551 | 0.563 |
| H20 | 2.428 | -2.120 | 2.915 |
| H21 | 1.056 | -0.975 | 3.386 |

0.293 eV higher:
| atom | x (Å) | y (Å) | z (Å) |
| --- | --- | --- | --- |
| C1 | 0.424 | -2.758 | -2.207 |
| C2 | 0.720 | -1.627 | -1.918 |
| C3 | 1.073 | -0.259 | -1.538 |
| C4 | 0.260 | 0.237 | -0.365 |
| C5 | 0.474 | -0.147 | 0.909 |
| C6 | 1.492 | -1.090 | 1.324 |
| C7 | 1.670 | -1.414 | 2.611 |
| C8 | -0.819 | 1.179 | -0.708 |
| O9 | -1.065 | 1.588 | -1.804 |
| O10 | -1.544 | 1.560 | 0.412 |
| C11 | -2.568 | 2.448 | 0.240 |
| F12 | -3.093 | 2.650 | 1.439 |
| F13 | -3.438 | 2.013 | -0.491 |
| F14 | -2.149 | 3.609 | -0.235 |
| H15 | 0.157 | -3.752 | -2.472 |
| H16 | 2.135 | -0.215 | -1.296 |
| H17 | 0.905 | 0.403 | -2.386 |
| H18 | -0.155 | 0.261 | 1.688 |
| H19 | 2.109 | -1.551 | 0.563 |
| H20 | 2.428 | -2.120 | 2.915 |
| H21 | 1.056 | -0.975 | 3.386 |

COc1ccc(/C=C(/C)O)cc1:

Relaxed:
| atom | x (Å) | y (Å) | z (Å) |
| --- | --- | --- | --- |
| C1 | 1.819 | 0.053 | -3.973 |
| O2 | 0.927 | -0.881 | -3.400 |
| C3 | 0.436 | -0.585 | -2.167 |
| C4 | -0.447 | -1.522 | -1.623 |
| C5 | -0.994 | -1.318 | -0.372 |
| C6 | -0.684 | -0.177 | 0.385 |
| C7 | -1.275 | 0.008 | 1.720 |
| C8 | -0.600 | 0.400 | 2.812 |
| C9 | -1.199 | 0.576 | 4.163 |
| O10 | 0.738 | 0.667 | 2.827 |
| C11 | 0.178 | 0.758 | -0.186 |
| C12 | 0.746 | 0.562 | -1.447 |
| H13 | 1.338 | 1.022 | -4.117 |
| H14 | 2.103 | -0.356 | -4.937 |
| H15 | 2.710 | 0.180 | -3.355 |
| H16 | -0.685 | -2.403 | -2.203 |
| H17 | -1.670 | -2.055 | 0.040 |
| H18 | -2.320 | -0.238 | 1.849 |
| H19 | -2.265 | 0.368 | 4.140 |
| H20 | -0.716 | -0.093 | 4.874 |
| H21 | -1.041 | 1.596 | 4.512 |
| H22 | 1.104 | 0.443 | 1.963 |
| H23 | 0.392 | 1.679 | 0.340 |
| H24 | 1.405 | 1.315 | -1.850 |

0.634 eV higher:
| atom | x (Å) | y (Å) | z (Å) |
| --- | --- | --- | --- |
| C1 | 1.837 | 0.066 | -3.969 |
| O2 | 0.955 | -0.887 | -3.421 |
| C3 | 0.459 | -0.595 | -2.184 |
| C4 | -0.437 | -1.527 | -1.593 |
| C5 | -0.951 | -1.316 | -0.403 |
| C6 | -0.714 | -0.152 | 0.383 |
| C7 | -1.295 | -0.009 | 1.742 |
| C8 | -0.582 | 0.418 | 2.764 |
| C9 | -1.192 | 0.541 | 4.146 |
| O10 | 0.730 | 0.691 | 2.803 |
| C11 | 0.218 | 0.743 | -0.193 |
| C12 | 0.730 | 0.593 | -1.437 |
| H13 | 1.334 | 1.035 | -4.131 |
| H14 | 2.116 | -0.346 | -4.971 |
| H15 | 2.709 | 0.190 | -3.342 |
| H16 | -0.675 | -2.434 | -2.212 |
| H17 | -1.675 | -2.055 | 0.077 |
| H18 | -2.340 | -0.225 | 1.839 |
| H19 | -2.268 | 0.360 | 4.150 |
| H20 | -0.698 | -0.071 | 4.909 |
| H21 | -1.037 | 1.634 | 4.542 |
| H22 | 1.089 | 0.427 | 1.961 |
| H23 | 0.393 | 1.654 | 0.352 |
| H24 | 1.395 | 1.302 | -1.852 |

C[C@@H]1C(=O)NC(=O)[C@H]1[N+](=O)[O-]:

0.368 eV higher:
| atom | x (Å) | y (Å) | z (Å) |
| --- | --- | --- | --- |
| C1 | 0.638 | -0.876 | 1.699 |
| C2 | 0.547 | 0.024 | 0.498 |
| C3 | -0.057 | 1.368 | 0.844 |
| O4 | 0.195 | 2.049 | 1.762 |
| N5 | -0.917 | 1.719 | -0.174 |
| C6 | -1.116 | 0.750 | -1.129 |
| O7 | -1.700 | 0.848 | -2.126 |
| C8 | -0.349 | -0.487 | -0.646 |
| N9 | 0.459 | -1.084 | -1.793 |
| O10 | 1.359 | -0.390 | -2.173 |
| O11 | 0.007 | -2.185 | -2.183 |
| H12 | -0.369 | -1.096 | 2.118 |
| H13 | 1.095 | -1.806 | 1.426 |
| H14 | 1.182 | -0.389 | 2.457 |
| H15 | 1.538 | 0.187 | 0.077 |
| H16 | -1.382 | 2.621 | -0.226 |
| H17 | -1.124 | -1.231 | -0.348 |

Relaxed:
| atom | x (Å) | y (Å) | z (Å) |
| --- | --- | --- | --- |
| C1 | 0.619 | -0.894 | 1.704 |
| C2 | 0.534 | 0.015 | 0.493 |
| C3 | -0.044 | 1.384 | 0.824 |
| O4 | 0.205 | 2.064 | 1.781 |
| N5 | -0.915 | 1.732 | -0.200 |
| C6 | -1.105 | 0.754 | -1.150 |
| O7 | -1.757 | 0.838 | -2.154 |
| C8 | -0.353 | -0.481 | -0.643 |
| N9 | 0.410 | -1.079 | -1.779 |
| O10 | 1.349 | -0.427 | -2.211 |
| O11 | 0.036 | -2.160 | -2.195 |
| H12 | -0.373 | -1.108 | 2.101 |
| H13 | 1.098 | -1.836 | 1.443 |
| H14 | 1.200 | -0.412 | 2.487 |
| H15 | 1.528 | 0.210 | 0.085 |
| H16 | -1.362 | 2.634 | -0.253 |
| H17 | -1.070 | -1.237 | -0.333 |